# Effects of one substituent, computed (isolated molecules, 298.15 K, ±2 kJ/mol)

## Bond dissociation enthalpy

substituent: molecule | product | bond dissociation enthalpy (kJ/mol)
- cyano: N#CCC(=O)CO | N#C[CH]C(=O)CO + [H] | 374
- acetoxy: CC(=O)OCC(=O)CO | CC(=O)O[CH]C(=O)CO + [H] | 377
- acetyl: CC(=O)CC(=O)CO | CC(=O)[CH]C(=O)CO + [H] | 383
- methoxycarbonyl: COC(=O)CC(=O)CO | COC(=O)[CH]C(=O)CO + [H] | 394
- methylsulfinyl: CS(=O)CC(=O)CO | CS(=O)[CH]C(=O)CO + [H] | 403

substituent: molecule | product | bond dissociation enthalpy (kJ/mol)
- acetoxy: CC(=O)Oc1cccnc1CC(=O)O | CC(=O)Oc1cc[c]nc1CC(=O)O + [H] | 453
- carboxymethyl: O=C(O)Cc1cccnc1CC(=O)O | O=C(O)Cc1cc[c]nc1CC(=O)O + [H] | 454
- methyl: Cc1cccnc1CC(=O)O | Cc1cc[c]nc1CC(=O)O + [H] | 455
- 4-methoxyphenyl: COc1ccc(-c2cccnc2CC(=O)O)cc1 | COc1ccc(-c2cc[c]nc2CC(=O)O)cc1 + [H] | 455
- H: 2-carboxymethylpyridine, O=C(O)Cc1ccccn1 | O=C(O)Cc1ccc[c]n1 + [H] | 456

## Deprotonation enthalpy

substituent: molecule | product | deprotonation enthalpy (kJ/mol)
- acetamido: CC(=O)Nc1cccc(NCN(C)C)c1 | CC(=O)Nc1cccc([N-]CN(C)C)c1 | 1485
- fluoro: CN(C)CNc1cccc(F)c1 | CN(C)C[N-]c1cccc(F)c1 | 1491
- phenyl: CN(C)CNc1cccc(-c2ccccc2)c1 | CN(C)C[N-]c1cccc(-c2ccccc2)c1 | 1499
- cyclopropyl: CN(C)CNc1cccc(C2CC2)c1 | CN(C)C[N-]c1cccc(C2CC2)c1 | 1516
- amino: CN(C)CNc1cccc(N)c1 | CN(C)C[N-]c1cccc(N)c1 | 1517